Calculated bonds broken and formed (isolated molecules, 298.15 K, bond dissociation enthalpies in kcal/mol, ±0.6 kcal/mol)

COc1ccc(C(O)CC(C)=O)cc1 + [H][H] -> CC=O + COc1ccc(C(C)O)cc1: ΔH -1.2 kcal/mol
  broken: C-C in COc1ccc(C(O)CC(C)=O)cc1 86.9, H-H in [H][H] 104.1
  formed: C-H in CC=O 89.1, C-H in COc1ccc(C(C)O)cc1 103.1

COc1ccc(CC(=O)CC(O)[SiH3])cc1 + O -> COc1ccc(O)cc1 + CC(=O)CC(O)[SiH3]: ΔH 9.6 kcal/mol
  broken: C-C in COc1ccc(CC(=O)CC(O)[SiH3])cc1 98.2, O-H in O 118.6
  formed: C-O in COc1ccc(O)cc1 110.8, C-H in CC(=O)CC(O)[SiH3] 96.4

CS(=O)(=O)C(O)CC(=O)C[N+](=O)[O-] + [H][H] -> CS(=O)(=O)C(O)CC=O + C[N+](=O)[O-]: ΔH -4.6 kcal/mol
  broken: C-C in CS(=O)(=O)C(O)CC(=O)C[N+](=O)[O-] 83.6, H-H in [H][H] 104.1
  formed: C-H in CS(=O)(=O)C(O)CC=O 91.3, C-H in C[N+](=O)[O-] 101.0

CS(=O)C(O)CC(=O)CC1CCC1 + Cl -> ClCC1CCC1 + CS(=O)C(O)CC=O: ΔH 13.3 kcal/mol
  broken: C-C in CS(=O)C(O)CC(=O)CC1CCC1 84.9, Cl-H in Cl 103.0
  formed: C-Cl in ClCC1CCC1 84.4, C-H in CS(=O)C(O)CC=O 90.2

CS(=O)CC(=O)CC(N)O + CCl -> CN + CS(=O)CC(=O)CC(O)Cl: ΔH 5.9 kcal/mol
  broken: N-C in CS(=O)CC(=O)CC(N)O 86.8, C-Cl in CCl 83.6
  formed: N-C in CN 84.2, C-Cl in CS(=O)CC(=O)CC(O)Cl 80.3

CSC(O)CC(=O)CCN + [H][H] -> CSC(C)O + NCCC=O: ΔH -1.9 kcal/mol
  broken: C-C in CSC(O)CC(=O)CCN 85.3, H-H in [H][H] 104.1
  formed: C-H in CSC(C)O 101.7, C-H in NCCC=O 89.6